Calculated heats of reaction (isolated molecules, 298.15 K, ±2 to 5 kJ/mol):

reaction                                                                                                        reaction enthalpy (kJ/mol)  ΔG (kJ/mol)
CC1(NO)CS1 + ClCl -> CC1(NO)SC1Cl + Cl                                                                          -112                        -110
CC1(NO)CS1 + ClCl -> ONC1(CCl)CS1 + Cl                                                                          -112                        -110
CC1(NO)CS1 + OO -> CC1(NO)CS1=O + O                                                                             -206                        -200
CC1(O)CCCC(NO)CCC1 + ClCl -> CC1(O)CCCC(NO)CC(Cl)C1 + Cl                                                        -128                        -125
CC1(O)CCCC(NO)CCC1 + ClCl -> CC1(O)CCCC(Cl)(NO)CCC1 + Cl                                                        -144                        -139
CC1(O)CCCC(NO)CCC1 -> CC1=CCCC(NO)CCC1 + O                                                                      31                          -18
CC1(O)CCCC(NO)CCC1 -> C=C1CCCC(NO)CCC1 + O                                                                      45                          -4
CC1(O)CCOC(Br)N1 + Cl -> CC1(O)CCOC(Cl)N1 + Br                                                                  31                          30
CC1(O)CCOC(Br)N1 + ClCl -> CC1(O)CC(Cl)OC(Br)N1 + Cl                                                            -97                         -94
CC1(O)CCOC(Br)N1 + N -> CC1(O)CCOC(N)N1 + Br                                                                    12                          15
CC1(O)CCOC(Br)N1 -> C=C1CCOC(Br)N1 + O                                                                          69                          20
CC1(O)CCOC(Br)N1 -> CC1=CCOC(Br)N1 + O                                                                          61                          9
CC1(O)CCOC(Br)N1 + ClCl -> CC1(O)NC(Br)OCC1Cl + Cl                                                              -92                         -89
CC1(OC(C(=O)n2ncnn2)C(C)(C)C)CCCCNC1 + O[N+](=O)[O-] -> CC1(OC(C(=O)n2nnc([N+](=O)[O-])n2)C(C)(C)C)CCCCNC1 + O  -77                         -70
CC1(OC(C(=O)n2ncnn2)C(C)(C)C)CCCCNC1 + C#N -> CC1(OC(C(C)(C)C)C(O)(C#N)n2ncnn2)CCCCNC1                          12                          63
CC1(OC(C(=O)n2ncnn2)C(C)(C)C)CCCCNC1 + C -> CC + CC(C)C(OC1(C)CCCCNC1)C(=O)n1ncnn1                              14                          10
CC1(OC(C(=O)n2ncnn2)C(C)(C)C)CCCCNC1 + C -> CC(C)C + CC(OC1(C)CCCCNC1)C(=O)n1ncnn1                              20                          11
CC1(OC(C(=O)n2ncnn2)C(C)(C)C)CCCCNC1 + CO -> COC(O)(C(OC1(C)CCCCNC1)C(C)(C)C)n1ncnn1                            -5                          56
CC1(OC(C(=O)n2ncnn2)C(C)(C)C)CCCCNC1 + ClCl -> CC1(OC(C(=O)n2ncnn2)C(C)(C)C)CCC(Cl)CNC1 + Cl                    -138                        -134
CC1(OC(C(=O)n2ncnn2)C(C)(C)C)CCCCNC1 + ClCl -> CC1(OC(C(=O)n2nnc(Cl)n2)C(C)(C)C)CCCCNC1 + Cl                    -105                        -102
CC1(OC(C(=O)n2ncnn2)C(C)(C)C)CCCCNC1 + O -> CC1(OC(C(C)(C)C)C(O)(O)n2ncnn2)CCCCNC1                              -4                          49
CC1(OC(F)(F)F)CC1 + ClCl -> CC1(OC(F)(F)F)CC1Cl + Cl                                                            -113                        -111
CC1(OC(F)(F)F)CC1 + [H][H] -> CCC(C)OC(F)(F)F                                                                   -162                        -131
CC1(OC(F)(F)F)CC1 + ClCl -> FC(F)(F)OC1(CCl)CC1 + Cl                                                            -110                        -107
CC1(OC(F)(F)F)CC1 + [H][H] -> CC(C)(C)OC(F)(F)F                                                                 -168                        -133
CC1(P(CF)CC(F)(F)F)CCC(N)N(CCO)C1 + C -> CCN1CC(C)(P(CF)CC(F)(F)F)CCC1N + CO                                    30                          19
CC1(P(CF)CC(F)(F)F)CCC(N)N(CCO)C1 -> CC1(P(CF)CC(F)(F)F)CCC(N)N(CC=O)C1 + [H][H]                                80                          43
CC1(P(CF)CC(F)(F)F)CCC(N)N(CCO)C1 -> C=CN1CC(C)(P(CF)CC(F)(F)F)CCC1N + O                                        14                          -31
CC1(P(CF)CC(F)(F)F)CCC(N)N(CCO)C1 + ClCl -> CC1(P(CC(F)(F)F)C(F)Cl)CCC(N)N(CCO)C1 + Cl                          -109                        -104
CC1(P(CF)CC(F)(F)F)CCC(N)N(CCO)C1 + C -> CCO + CN1CC(C)(P(CF)CC(F)(F)F)CCC1N                                    15                          4
CC1(P(CF)CC(F)(F)F)CCC(N)N(CCO)C1 + ClCl -> CC1(P(CF)CC(F)(F)F)CC(Cl)C(N)N(CCO)C1 + Cl                          -131                        -128
CC1(S(C)(=O)=O)CCC1OC(=O)OB(O)O + ClCl -> CC1(S(C)(=O)=O)CC(Cl)C1OC(=O)OB(O)O + Cl                              -100                        -97
CC1(S(C)(=O)=O)CCC1OC(=O)OB(O)O + [H][H] -> CC(CCCOC(=O)OB(O)O)S(C)(=O)=O                                       -112                        -81
CC1(S(C)(=O)=O)CCC1OC(=O)OB(O)O + ClCl -> CC1(S(C)(=O)=O)CCC1(Cl)OC(=O)OB(O)O + Cl                              -115                        -109
CC1(S(C)(=O)=O)CCC1OC(=O)OB(O)O + O -> CC1(S(C)(=O)=O)CCC1O + O=C(O)OB(O)O                                      10                          2
CC1(S(C)(=O)=O)CCC1OC(=O)OB(O)O + [H][H] -> CCC(C)(COC(=O)OB(O)O)S(C)(=O)=O                                     -119                        -87
CC1(S(C)(=O)=O)OCC(Sc2cnsn2)CS1 + OO -> CC1(S(C)(=O)=O)OCC(S(=O)c2cnsn2)CS1 + O                                 -190                        -183
CC1(S(C)(=O)=O)OCC(Sc2cnsn2)CS1 + O[N+](=O)[O-] -> CC1(S(C)(=O)=O)OCC(Sc2nsnc2[N+](=O)[O-])CS1 + O              -82                         -74
CC1(S(C)(=O)=O)OCC(Sc2cnsn2)CS1 + ClCl -> CS(=O)(=O)C1(CCl)OCC(Sc2cnsn2)CS1 + Cl                                -90                         -88
CC1(S(C)(=O)=O)OCC(Sc2cnsn2)CS1 + ClCl -> CC1(S(=O)(=O)CCl)OCC(Sc2cnsn2)CS1 + Cl                                -85                         -80
CC1(S(C)(=O)=O)OCC(Sc2cnsn2)CS1 + ClCl -> CC1(S(C)(=O)=O)OCC(Sc2nsnc2Cl)CS1 + Cl                                -117                        -114
CC1(S(C)(=O)=O)OCC(Sc2cnsn2)CS1 + OO -> CC1(S(C)(=O)=O)OCC(Sc2cnsn2)CS1=O + O                                   -203                        -196